Tautomeric equilibria (computed, isolated molecules, 298.15 K, machine-learned potential, ±0.6 kcal/mol)

tautomer A	tautomer B	ΔH (A to B) (kcal/mol)	ΔG (A to B) (kcal/mol)	B at equilibrium (%)
CC(O)=NCNS(=O)(=O)CN	CC(=O)NCNS(=O)(=O)CN	-14.3	-15.5	>99
C=C(O)NCNS(=O)(=O)CN	CC(=O)NCNS(=O)(=O)CN	-28.2	-28.6	>99
CC(O)=NCNS(=O)(=O)CN(C)C	CC(=O)NCNS(=O)(=O)CN(C)C	-12.6	-14.3	>99
C=C(O)NCNS(=O)(=O)CN(C)C	CC(=O)NCNS(=O)(=O)CN(C)C	-25.1	-26.8	>99
C=C(O)NCS(=O)(=O)NCN=C(C)O	CC(=O)NCNS(=O)(=O)CNC(C)=O	-41.0	-42.4	>99
C=C(O)NCNS(=O)(=O)CN=C(C)O	CC(=O)NCNS(=O)(=O)CNC(C)=O	-41.3	-41.7	>99
C=C(O)NCNS(=O)(=O)CNC(=C)O	CC(=O)NCNS(=O)(=O)CNC(C)=O	-54.0	-55.4	>99
CC(O)=NCNS(=O)(=O)CN=C(C)O	CC(=O)NCNS(=O)(=O)CNC(C)=O	-26.3	-27.7	>99